Calculated enthalpies of homolysis (gas phase, 298.15 K, ±0.5 kcal/mol):

C#CC(=S)CCCl:

| bond | radicals formed | enthalpy of homolysis (kcal/mol) |
| --- | --- | --- |
| C-C | [C]#C + S=[C]CCCl | 117.3 |
| C-C | C#C[C]=S + [CH2]CCl | 76.6 |
| C-C | C#CC([CH2])=S + [CH2]Cl | 70.1 |
| C-Cl | C#CC(=S)C[CH2] + chlorine atom, [Cl] | 84.1 |
| C-H | [C]#CC(=S)CCCl + hydrogen atom, [H] | 127.1 |
| C-H | C#CC(=S)[CH]CCl + hydrogen atom, [H] | 81.5 |
| C-H | C#CC(=S)C[CH]Cl + hydrogen atom, [H] | 97.5 |

C#CC(=S)COC(F)(F)F:

| bond | radicals formed | enthalpy of homolysis (kcal/mol) |
| --- | --- | --- |
| C-C | [C]#C + FC(F)(F)OC[C]=S | 117.2 |
| C-C | C#C[C]=S + [CH2]OC(F)(F)F | 74.8 |
| C-O | C#CC([CH2])=S + [O]C(F)(F)F | 77.1 |
| C-O | C#CC(=S)C[O] + F[C](F)F | 103.0 |
| C-F | C#CC(=S)CO[C](F)F + fluorine atom, [F] | 127.8 |
| C-H | [C]#CC(=S)COC(F)(F)F + hydrogen atom, [H] | 128.4 |
| C-H | C#CC(=S)[CH]OC(F)(F)F + hydrogen atom, [H] | 77.5 |

C#CC(=S)Cc1ccc(Cl)cc1:

| bond | radicals formed | enthalpy of homolysis (kcal/mol) |
| --- | --- | --- |
| C-C | [C]#C + S=[C]Cc1ccc(Cl)cc1 | 119.6 |
| C-C | C#C[C]=S + [CH2]c1ccc(Cl)cc1 | 65.4 |
| C-C | C#CC([CH2])=S + Clc1cc[c]cc1 | 85.8 |
| C-Cl | C#CC(=S)Cc1cc[c]cc1 + chlorine atom, [Cl] | 97.0 |
| C-H | [C]#CC(=S)Cc1ccc(Cl)cc1 + hydrogen atom, [H] | 127.4 |
| C-H | C#CC(=S)[CH]c1ccc(Cl)cc1 + hydrogen atom, [H] | 76.3 |
| C-H | C#CC(=S)Cc1[c]cc(Cl)cc1 + hydrogen atom, [H] | 113.2 |
| C-H | C#CC(=S)Cc1c[c]c(Cl)cc1 + hydrogen atom, [H] | 114.5 |

C#CCC(=S)C(C)=O:

| bond | radicals formed | enthalpy of homolysis (kcal/mol) |
| --- | --- | --- |
| C-C | [C]#C + [CH2]C(=S)C(C)=O | 103.7 |
| C-C | C#C[CH2] + CC(=O)[C]=S | 68.0 |
| C-C | C#CC[C]=S + acetyl radical, C[C]=O | 76.9 |
| C-C | C#CCC(=S)[C]=O + methyl radical, [CH3] | 66.2 |
| C-H | [C]#CCC(=S)C(C)=O + hydrogen atom, [H] | 133.6 |
| C-H | C#C[CH]C(=S)C(C)=O + hydrogen atom, [H] | 76.7 |
| C-H | C#CCC(=S)C([CH2])=O + hydrogen atom, [H] | 95.4 |

C#CCC(=S)CC(F)F:

| bond | radicals formed | enthalpy of homolysis (kcal/mol) |
| --- | --- | --- |
| C-C | [C]#C + [CH2]C(=S)CC(F)F | 104.9 |
| C-C | C#C[CH2] + FC(F)C[C]=S | 72.1 |
| C-C | C#CC[C]=S + [CH2]C(F)F | 87.1 |
| C-C | C#CCC([CH2])=S + F[CH]F | 75.5 |
| C-F | C#CCC(=S)C[CH]F + fluorine atom, [F] | 120.4 |
| C-H | [C]#CCC(=S)CC(F)F + hydrogen atom, [H] | 133.7 |
| C-H | C#C[CH]C(=S)CC(F)F + hydrogen atom, [H] | 74.9 |
| C-H | C#CCC(=S)[CH]C(F)F + hydrogen atom, [H] | 86.0 |
| C-H | C#CCC(=S)C[C](F)F + hydrogen atom, [H] | 101.8 |

C#CCC(=S)CCOC:

| bond | radicals formed | enthalpy of homolysis (kcal/mol) |
| --- | --- | --- |
| C-C | [C]#C + [CH2]C(=S)CCOC | 105.8 |
| C-C | C#C[CH2] + COCC[C]=S | 73.0 |
| C-C | C#CC[C]=S + [CH2]COC | 87.6 |
| C-C | C#CCC([CH2])=S + [CH2]OC | 68.5 |
| C-O | C#CCC(=S)C[CH2] + methoxy radical, C[O] | 86.6 |
| C-O | C#CCC(=S)CC[O] + methyl radical, [CH3] | 84.7 |
| C-H | [C]#CCC(=S)CCOC + hydrogen atom, [H] | 133.4 |
| C-H | C#C[CH]C(=S)CCOC + hydrogen atom, [H] | 75.8 |
| C-H | C#CCC(=S)[CH]COC + hydrogen atom, [H] | 83.8 |
| C-H | C#CCC(=S)C[CH]OC + hydrogen atom, [H] | 94.6 |
| C-H | C#CCC(=S)CCO[CH2] + hydrogen atom, [H] | 96.7 |